# Geometry and vibrations (calculated, isolated molecules, Å, at the energy minimum)

## CO[C@](O)(C#N)Cc1cccs1, C8H9NO2S

Vibrational wavenumbers, cm⁻¹: 26, 66, 78, 103, 144, 173, 204, 236, 276, 306, 380, 398, 428, 492, 499, 571, 594, 615, 656, 708, 717, 762, 780, 856, 870, 901, 924, 1032, 1034, 1067, 1098, 1109, 1179, 1190, 1202, 1229, 1254, 1299, 1334, 1397, 1409, 1473, 1478, 1479, 1504, 1522, 1579, 2293, 3039, 3074, 3121, 3130, 3167, 3216, 3229, 3256, 3753
Zero-point energy: 418 kJ/mol
Entropy at 298.15 K (vibrations below 60 cm^-1 counted as 60): 456.0 J/(mol K)
Rotational constants (GHz): 1.759, 0.509, 0.455

21
CO[C@](O)(C#N)Cc1cccs1 C8H9NO2S
C 0.3710 3.0161 -1.6967
H -1.2510 0.9597 1.7212
S 0.1443 2.7372 -0.0247
N -0.8467 -1.9729 3.3582
C -0.6205 1.2186 -0.3083
H 0.8434 3.9219 -2.0362
H 1.4260 0.4752 0.7810
C -1.0703 0.3603 0.8301
O 0.0120 -1.5986 0.1155
O 1.2236 -0.1594 1.4798
H 0.5744 -3.3277 1.1210
H -1.1190 0.0467 -2.0415
C -0.6865 0.9545 -1.6495
C 0.9024 -2.6977 0.2927
C -0.1225 1.9863 -2.4465
C -0.4558 -1.4126 2.4262
H 0.8648 -3.2627 -0.6320
H 1.9166 -2.3501 0.4762
H -0.0858 1.9671 -3.5243
H -1.9944 -0.1540 0.5722
C -0.0259 -0.7079 1.1855

## COC[C@](O)(C#N)C1CC1, C7H11NO2

Vibrational wavenumbers, cm⁻¹: 62, 72, 110, 141, 145, 184, 228, 245, 315, 360, 373, 444, 457, 477, 604, 622, 748, 789, 840, 891, 947, 955, 1004, 1052, 1064, 1090, 1098, 1137, 1155, 1178, 1195, 1206, 1224, 1236, 1240, 1295, 1366, 1408, 1442, 1476, 1481, 1502, 1506, 1520, 1522, 2285, 3000, 3009, 3053, 3071, 3149, 3154, 3156, 3178, 3239, 3252, 3773
Zero-point energy: 459 kJ/mol
Entropy at 298.15 K (vibrations below 60 cm^-1 counted as 60): 427.9 J/(mol K)
Rotational constants (GHz): 2.200, 0.883, 0.815

21
COC[C@](O)(C#N)C1CC1 C7H11NO2
C 0.5948 -0.0209 0.2155
N 0.0369 0.4679 2.7512
H 1.6763 2.3792 1.1620
C 0.7703 1.2765 -0.5304
H -1.4628 -3.8829 0.2610
O -0.5327 -2.0908 0.2265
O 1.7973 -0.7502 0.1093
C 0.2864 0.2398 1.6456
H -0.7501 2.4073 0.6314
H 2.0654 3.0652 -0.4825
H -0.4072 3.0878 -1.0250
C -1.5623 -2.9313 -0.2507
C -0.5510 -0.8264 -0.3871
C 1.4015 2.4680 0.1219
H -0.3781 -0.9162 -1.4653
H 1.0087 1.1073 -1.5713
H -2.5439 -2.5039 -0.0334
H -1.4717 -3.0866 -1.3291
C -0.0658 2.4812 -0.2011
H 1.5915 -1.6562 0.3680
H -1.5034 -0.3148 -0.2164